# Isomers (computed, gas phase, 298.15 K)

## C9H15N3O2 (±0.6 kcal/mol)

isomer	ΔH relative to the lowest isomer listed (kcal/mol)
CC(C)CCOc1cc(C(N)=O)[nH]n1	0.0
CC(C)(C)c1c[nH]c(C(=O)CNO)n1	26.7
COc1cc(NO)c(CN)c(N)c1C	41.0

## C8H15N (±0.19 kcal/mol)

isomer	ΔH relative to the lowest isomer listed (kcal/mol)
N[C@@]12CCCC[C@@H]1CC2	0.0
N[C@@]12CCCC[C@H]1CC2	8.8

## C8H14N2O (±0.2 kcal/mol)

isomer	ΔH relative to the lowest isomer listed (kcal/mol)
C=C[C@@H]1CCC[C@H](C(N)=O)N1	0.0
C=C[C@@H]1CCC[C@@H](C(N)=O)N1	0.8

## C14H11F3O (±0.8 kcal/mol)

isomer	ΔH relative to the lowest isomer listed (kcal/mol)
FC(F)(F)OC(c1ccccc1)c1ccccc1	0.0
FC(F)(F)c1ccc(C/C=C/c2ccco2)cc1	22.0
O=C/C=C/C=C/C=C/c1ccc(C(F)(F)F)cc1	30.3
C=C/C=C(/C(=O)C=C)c1ccc(C(F)(F)F)cc1	36.0
CC#C/C=C/C(=O)Cc1ccc(C(F)(F)F)cc1	46.0
CC#C/C=C\[C@@H](C=O)c1ccc(C(F)(F)F)cc1	52.8
C#C[C@@H](/C=C/c1ccc(C(F)(F)F)cc1)OC=C	76.0
C#C[C@@H](C=C)O/C=C\c1ccc(C(F)(F)F)cc1	76.5

## C8H18NP (±0.2 kcal/mol)

isomer	ΔH relative to the lowest isomer listed (kcal/mol)
CP(C)[N@@]1C[C@@H]1C(C)(C)C	0.0
CP(C)[N@@]1C[C@H]1C(C)(C)C	0.0

## C9H8BrF3N4O2 (±0.3 kcal/mol)

isomer	ΔH relative to the lowest isomer listed (kcal/mol)
CN[C@@]1(OC(F)(F)F)Cc2conc2[C@H](Br)N1C#N	0.0
CN[C@@]1(OC(F)(F)F)Cc2conc2[C@@H](Br)N1C#N	1.1

## C7H8O2 (±0.19 kcal/mol)

isomer	ΔH relative to the lowest isomer listed (kcal/mol)
C#CC(=C)CO/C=C\O	0.0
C#CC(=C)CO/C=C/O	4.1

## C10H15F3O (±0.2 kcal/mol)

isomer	ΔH relative to the lowest isomer listed (kcal/mol)
FC(F)(F)[C@@H]1CCC[C@@H]2OCCC[C@H]21	0.0
FC(F)(F)[C@@H]1CCC[C@H]2OCCC[C@@H]12	6.0
FC(F)(F)[C@@H]1CCC[C@H]2OCCC[C@H]12	7.3
FC(F)(F)[C@@H]1CCC[C@@H]2OCCC[C@@H]21	7.5